## Geometry and vibrations, computed (isolated molecules, Å, at the energy minimum)

### C#CC[C@@H]1C[C@@H]1C(F)(F)F, C7H7F3

17
C#CC[C@@H]1C[C@@H]1C(F)(F)F
H -1.8814 -0.7292 -0.0196
C -1.8389 0.9398 -1.2816
F 1.2885 -1.9100 -0.5688
C -1.1454 -0.1034 -0.5264
H 1.5395 0.5321 -0.8637
H -2.8985 2.5854 -2.4236
H 1.1387 -0.0813 2.1463
C 1.2134 0.8328 0.1205
F 2.3846 -2.0859 1.2744
H -0.6054 -0.7465 -1.2187
H -0.6821 1.1875 1.1718
C -2.3990 1.8192 -1.8856
H 1.6595 1.7375 0.5009
C 1.2170 -1.6907 0.7514
F 0.2772 -2.5196 1.2309
C -0.2004 0.5028 0.4880
C 0.9326 -0.2706 1.1035

Vibrational wavenumbers, cm⁻¹: 43, 56, 106, 161, 220, 282, 324, 346, 398, 456, 515, 540, 607, 647, 655, 677, 786, 827, 870, 891, 960, 998, 1043, 1070, 1081, 1136, 1166, 1181, 1190, 1233, 1277, 1305, 1338, 1429, 1460, 1486, 1518, 2179, 3059, 3116, 3158, 3174, 3197, 3253, 3466
Zero-point energy: 328.2 kJ/mol
Entropy at 298.15 K (vibrations below 60 cm^-1 counted as 60): 407.4 J/(mol K)
Rotational constants (GHz): 3.047, 0.723, 0.677

### C#CC[C@@H]1C[C@H]1C(F)(F)F, C7H7F3

17
C#CC[C@@H]1C[C@H]1C(F)(F)F
C -0.3489 0.3861 -0.7133
C 0.1726 0.5257 0.6838
C -0.0987 1.7767 1.4394
H 0.1796 -0.3545 1.3102
C 0.3244 -3.0453 -0.1508
C 1.1215 0.5558 -0.4809
C -0.2518 -2.1002 -0.6275
F -1.2918 1.7359 2.0493
F 0.8163 1.9890 2.3940
H 1.7542 -0.3108 -0.5974
H -1.9876 -0.9768 -0.9119
H 1.5618 1.5049 -0.7433
C -0.9315 -0.9319 -1.1824
H -0.8606 1.2525 -1.1079
F -0.0998 2.8602 0.6493
H 0.8197 -3.8895 0.2607
H -0.8795 -0.9778 -2.2713

Vibrational wavenumbers, cm⁻¹: 53, 69, 114, 155, 206, 286, 330, 350, 384, 434, 543, 578, 607, 646, 654, 664, 795, 801, 865, 932, 966, 999, 1034, 1076, 1097, 1123, 1146, 1186, 1195, 1245, 1262, 1298, 1339, 1388, 1460, 1485, 1524, 2177, 3046, 3086, 3157, 3182, 3195, 3253, 3462
Zero-point energy: 328.1 kJ/mol
Entropy at 298.15 K (vibrations below 60 cm^-1 counted as 60): 406.3 J/(mol K)
Rotational constants (GHz): 2.626, 0.743, 0.718

### C#CC[C@@H]1C[C@H]1C1CC1, C9H12

21
C#CC[C@@H]1C[C@H]1C1CC1
C -0.6083 0.6155 0.5706
C -0.8601 -2.6163 -2.0557
H -1.0958 -0.1431 2.6145
C 0.1417 1.7411 -0.0571
C -0.2810 0.1373 1.9623
H -1.6601 0.5901 0.3088
H -0.2538 2.7208 0.1783
C 0.0025 -0.7364 0.7735
C -0.8703 -2.3374 -0.8829
H 0.5971 0.6013 -1.8888
C 1.6290 1.6894 -0.2576
H 0.6490 2.4108 -2.1248
C -0.8473 -1.9617 0.5313
H -0.8532 -2.8744 -3.0852
H -1.8677 -1.7670 0.8678
H -0.4761 -2.8024 1.1201
H 0.5648 0.5969 2.4527
C 0.7053 1.5785 -1.4404
H 2.1788 2.6091 -0.1295
H 2.1642 0.8024 0.0454
H 1.0412 -0.8543 0.4968

Vibrational wavenumbers, cm⁻¹: 52, 63, 104, 180, 223, 306, 336, 346, 448, 482, 544, 644, 649, 728, 790, 812, 830, 879, 900, 915, 959, 963, 1002, 1036, 1050, 1062, 1078, 1114, 1128, 1143, 1150, 1168, 1203, 1220, 1252, 1264, 1323, 1364, 1408, 1453, 1474, 1480, 1513, 1523, 2174, 3039, 3078, 3134, 3137, 3142, 3149, 3154, 3172, 3227, 3229, 3242, 3463
Zero-point energy: 477.9 kJ/mol
Entropy at 298.15 K (vibrations below 60 cm^-1 counted as 60): 397.8 J/(mol K)
Rotational constants (GHz): 2.415, 1.161, 0.871

### C#CC[C@@H]1C[C@@H]1C=O, C7H8O

16
C#CC[C@@H]1C[C@@H]1C=O
C 0.1903 -1.8431 -0.3335
C -0.5696 2.9692 -0.4128
H 0.6407 -2.5857 -0.9731
C 1.0964 -0.7706 0.2280
O -0.1409 -0.5078 2.2452
H 1.7078 0.2513 2.0666
C 0.8749 -0.3116 1.6145
H 2.1225 -0.7394 -0.1069
H -1.5628 0.0626 0.4853
C -0.8635 1.8007 -0.4471
C 0.0458 -0.4525 -0.8323
H -0.5659 -2.1969 0.3532
H 0.4700 -0.2341 -1.8025
H -0.3249 4.0012 -0.3764
H -1.9497 0.1852 -1.2246
C -1.1712 0.3714 -0.4835

Vibrational wavenumbers, cm⁻¹: 54, 118, 160, 217, 250, 338, 344, 404, 525, 644, 653, 703, 766, 802, 861, 902, 968, 977, 1018, 1054, 1083, 1104, 1134, 1158, 1226, 1273, 1325, 1398, 1428, 1434, 1481, 1494, 1757, 2175, 2954, 3056, 3104, 3145, 3172, 3191, 3245, 3465
Zero-point energy: 338.3 kJ/mol
Entropy at 298.15 K (vibrations below 60 cm^-1 counted as 60): 370.8 J/(mol K)
Rotational constants (GHz): 3.154, 1.615, 1.301

### C#CC[C@@H]1C[C@H]1C=O, C7H8O

16
C#CC[C@@H]1C[C@H]1C=O
H 1.9647 0.5926 1.0482
H -1.9274 -1.1952 0.4632
H -0.6120 -1.5045 -0.7895
H -0.3241 0.9426 -1.0825
O -2.5914 1.2305 1.2876
C 2.1851 -0.7239 -1.8559
C -0.0379 -0.1390 0.8441
C -0.8431 0.6154 -0.1935
H 1.7972 -1.1357 1.2879
H 2.4764 -0.8962 -2.8620
H -0.3577 0.0526 1.8595
C -1.9310 1.4796 0.3028
C 1.4588 -0.2989 0.6742
H -2.1261 2.3961 -0.2788
C -1.0024 -0.8835 0.0027
C 1.8709 -0.5325 -0.7081

Vibrational wavenumbers, cm⁻¹: 71, 93, 142, 204, 222, 316, 331, 384, 605, 644, 660, 697, 761, 811, 863, 896, 946, 1014, 1043, 1053, 1086, 1099, 1122, 1153, 1236, 1258, 1326, 1368, 1420, 1436, 1483, 1496, 1758, 2176, 2947, 3044, 3083, 3149, 3173, 3192, 3250, 3463
Zero-point energy: 337.8 kJ/mol
Entropy at 298.15 K (vibrations below 60 cm^-1 counted as 60): 374.1 J/(mol K)
Rotational constants (GHz): 5.437, 1.122, 1.069

### C#CC[C@@H]1C[C@@H]1CC#C, C9H10

19
C#CC[C@@H]1C[C@@H]1CC#C
C -0.2697 0.6722 0.6232
C -0.3849 -1.2043 3.5842
C -0.3856 -0.8001 0.9468
H -1.0633 1.2727 1.0454
H 1.2022 2.3185 0.9558
H 1.3249 -0.6210 -1.3203
H -0.3864 -1.3591 4.6341
C 1.0818 1.3259 0.5509
C -1.3536 -0.9235 -3.0421
C -0.3837 -1.0366 2.3906
H 1.9399 0.6782 0.6715
H 0.4402 -1.3557 0.5016
H -1.3025 -1.2051 0.5156
C 0.2640 1.1444 -0.6988
H 1.3608 0.6851 -2.4766
C 0.7173 0.1694 -1.7620
C -0.4079 -0.4353 -2.4762
H -2.1809 -1.3556 -3.5474
H -0.2125 2.0300 -1.0963

Vibrational wavenumbers, cm⁻¹: 43, 56, 121, 139, 226, 285, 325, 340, 389, 413, 503, 560, 644, 647, 649, 651, 786, 839, 868, 876, 921, 958, 974, 1025, 1051, 1065, 1139, 1142, 1164, 1239, 1259, 1270, 1320, 1332, 1408, 1443, 1478, 1485, 1510, 2175, 2176, 3048, 3052, 3085, 3095, 3137, 3164, 3174, 3232, 3464, 3465
Zero-point energy: 411.6 kJ/mol
Entropy at 298.15 K (vibrations below 60 cm^-1 counted as 60): 404.5 J/(mol K)
Rotational constants (GHz): 2.923, 0.926, 0.754